## Conformers (calculated, isolated molecules, atoms numbered as in the SMILES, hydrogens last, ±0.1 kcal/mol)

### CCc1cccc(CCc2ccccc2)c1

conformer	shape	energy above the lowest (kcal/mol)
1	C1-C2-C3-C4 -98°; C6-C7-C8-C9 82°; C7-C8-C9-C10 61°; C8-C9-C10-C11 84°	0.00
2	C1-C2-C3-C4 -101°; C6-C7-C8-C9 -85°; C7-C8-C9-C10 -61°; C8-C9-C10-C11 95°	0.58
3	C1-C2-C3-C4 95°; C6-C7-C8-C9 86°; C7-C8-C9-C10 64°; C8-C9-C10-C11 84°	0.59
4	C1-C2-C3-C4 -88°; C6-C7-C8-C9 95°; C7-C8-C9-C10 -63°; C8-C9-C10-C11 93°	0.82
5	C1-C2-C3-C4 92°; C6-C7-C8-C9 94°; C7-C8-C9-C10 -64°; C8-C9-C10-C11 93°	0.86

### CN(C)CCc1cccc(Br)c1

conformer	shape	energy above the lowest (kcal/mol)
1	C1-N2-C4-C5 170°; N2-C4-C5-C6 -174°; C4-C5-C6-C7 90°	0.00
2	C1-N2-C4-C5 170°; N2-C4-C5-C6 -174°; C4-C5-C6-C7 -89°	0.03
3	C1-N2-C4-C5 -163°; N2-C4-C5-C6 66°; C4-C5-C6-C7 98°	0.26
4	C1-N2-C4-C5 -64°; N2-C4-C5-C6 -180°; C4-C5-C6-C7 88°	0.96
5	C1-N2-C4-C5 -177°; N2-C4-C5-C6 59°; C4-C5-C6-C7 -171°	1.04

### CN(C)CCc1cccc(C(C)(C)C)c1

conformer	shape	energy above the lowest (kcal/mol)
1	C1-N2-C4-C5 -171°; N2-C4-C5-C6 174°; C4-C5-C6-C7 86°; C9-C10-C11-C12 121°	0.00
2	C1-N2-C4-C5 171°; N2-C4-C5-C6 -172°; C4-C5-C6-C7 -95°; C9-C10-C11-C12 -179°	0.03
3	C1-N2-C4-C5 -165°; N2-C4-C5-C6 67°; C4-C5-C6-C7 100°; C9-C10-C11-C12 3°	0.30
4	C1-N2-C4-C5 164°; N2-C4-C5-C6 -65°; C4-C5-C6-C7 87°; C9-C10-C11-C12 -178°	0.72
5	C1-N2-C4-C5 64°; N2-C4-C5-C6 -180°; C4-C5-C6-C7 91°; C9-C10-C11-C12 1°	0.96

### CN(C)CCc1cccc(C(F)(F)F)c1

conformer	shape	energy above the lowest (kcal/mol)
1	C1-N2-C4-C5 170°; N2-C4-C5-C6 -174°; C4-C5-C6-C7 90°; C9-C10-C11-F12 151°	0.00
2	C1-N2-C4-C5 171°; N2-C4-C5-C6 -173°; C4-C5-C6-C7 -88°; C9-C10-C11-F12 104°	0.05
3	C1-N2-C4-C5 74°; N2-C4-C5-C6 67°; C4-C5-C6-C7 99°; C9-C10-C11-F12 31°	0.10
4	C1-N2-C4-C5 163°; N2-C4-C5-C6 -66°; C4-C5-C6-C7 81°; C9-C10-C11-F12 93°	0.14
5	C1-N2-C4-C5 163°; N2-C4-C5-C6 -66°; C4-C5-C6-C7 80°; C9-C10-C11-F12 152°	0.16

### CN(C)CCc1cccc(C(N)=O)c1

conformer	shape	energy above the lowest (kcal/mol)
1	C1-N2-C4-C5 -164°; N2-C4-C5-C6 67°; C4-C5-C6-C7 105°; C9-C10-C11-N12 -159°; C10-C11-N12-H28 21°	0.00
2	C1-N2-C4-C5 -68°; N2-C4-C5-C6 -174°; C4-C5-C6-C7 92°; C9-C10-C11-N12 21°; C10-C11-N12-H28 22°	0.29
3	C1-N2-C4-C5 -169°; N2-C4-C5-C6 176°; C4-C5-C6-C7 91°; C9-C10-C11-N12 21°; C10-C11-N12-H28 172°	0.37
4	C1-N2-C4-C5 -69°; N2-C4-C5-C6 -174°; C4-C5-C6-C7 -88°; C9-C10-C11-N12 -161°; C10-C11-N12-H28 172°	0.40
5	C1-N2-C4-C5 -68°; N2-C4-C5-C6 -174°; C4-C5-C6-C7 93°; C9-C10-C11-N12 161°; C10-C11-N12-H28 -23°	0.48

### CN(C)c1cccc(CCC(=O)O)c1

conformer	shape	energy above the lowest (kcal/mol)
1	C1-N2-C4-C5 164°; C7-C8-C9-C10 86°; C8-C9-C10-C11 72°; C9-C10-C11-O12 27°; C10-C11-O13-H28 -178°	0.00
2	C1-N2-C4-C5 -44°; C7-C8-C9-C10 85°; C8-C9-C10-C11 70°; C9-C10-C11-O12 30°; C10-C11-O13-H28 -178°	0.51
3	C1-N2-C4-C5 -163°; C7-C8-C9-C10 91°; C8-C9-C10-C11 -180°; C9-C10-C11-O12 0°; C10-C11-O13-H28 -180°	0.59
4	C1-N2-C4-C5 18°; C7-C8-C9-C10 94°; C8-C9-C10-C11 -72°; C9-C10-C11-O12 -29°; C10-C11-O13-H28 178°	0.60
5	C1-N2-C4-C5 -18°; C7-C8-C9-C10 97°; C8-C9-C10-C11 -71°; C9-C10-C11-O12 -28°; C10-C11-O13-H28 178°	0.61